# Calculated geometry (isolated molecules, Å, at the energy minimum)

21
C6H13NO
H 0.279 -0.360 -1.356
H -0.332 3.097 -0.412
H -1.647 -1.129 -2.551
H -1.403 1.321 1.042
N -0.160 2.107 -0.512
C 2.604 -0.482 1.592
C 0.301 0.045 0.762
H -0.844 1.763 -1.174
H 2.212 0.782 -0.036
C -2.042 -1.500 -1.600
H -0.006 -0.479 1.671
O -1.570 -0.730 -0.519
C 1.796 0.146 0.738
H -3.125 -1.424 -1.608
C -0.159 -0.769 -0.438
H 3.677 -0.375 1.536
C -0.350 1.431 0.772
H 0.186 -1.804 -0.336
H 0.132 2.029 1.546
H -1.755 -2.550 -1.491
H 2.208 -1.119 2.373
SMILES: C=C[C@@H](CN)COC

16
C7H7NS
C 0.882 1.866 -1.621
H 1.766 1.953 -2.234
C 0.445 -2.637 1.720
N -1.674 -0.150 0.105
C 0.171 2.941 -1.171
C 0.141 -1.468 1.143
C 0.332 0.628 -1.193
H -0.312 -3.395 1.871
C -0.790 0.791 -0.420
H 0.718 -0.342 -1.467
H -1.981 -1.890 1.063
S -1.193 2.461 -0.251
H 1.449 -2.862 2.049
H 0.380 3.986 -1.323
H 0.897 -0.712 0.986
C -1.231 -1.170 0.744
SMILES: C=C/C=N\c1cccs1

20
C7H10BClSi
B 1.206 -1.041 1.115
C -1.633 1.207 -0.859
C -1.256 0.015 -0.256
C -0.060 -0.624 -0.603
H -1.000 -0.640 2.990
H -0.485 -2.423 0.497
C 0.378 -1.893 0.102
H -2.563 1.691 -0.600
H 1.048 1.647 -2.892
H 1.713 -0.479 -1.805
C -0.795 1.780 -1.807
Cl -1.255 3.266 -2.562
C 0.774 -0.010 -1.544
H 0.551 1.182 2.882
H 0.950 -2.529 -0.568
H 1.172 -0.855 3.963
H -1.904 -0.435 0.484
Si 0.429 -0.290 2.811
H 2.322 -0.751 0.808
C 0.409 1.182 -2.156
SMILES: [SiH3]BCc1ccc(Cl)cc1

14
C3H6N2O3
H -0.870 2.800 -0.714
O 1.481 -0.881 -0.712
C 0.301 1.145 -0.890
H 0.401 0.965 -1.965
N -0.164 -1.842 1.427
O -0.927 -2.141 2.329
C -0.337 -0.586 0.790
H 1.508 -1.717 -0.193
O 0.759 -2.593 1.044
H -1.134 0.016 1.180
N -0.923 1.817 -0.492
C 0.471 -0.183 -0.216
H -1.718 1.442 -0.990
H 1.154 1.758 -0.597
SMILES: NC/C(O)=C/[N+](=O)[O-]

15
C6H5F3O
C -0.563 -0.463 0.089
F 0.065 -0.871 2.303
C -0.217 -1.456 1.130
F 0.864 -2.177 0.797
H -2.622 -0.995 -0.573
C -1.729 -0.399 -0.597
H 1.663 1.179 1.133
H 2.012 1.833 -0.468
C -0.487 1.236 -1.320
C 1.645 0.960 0.067
O -1.703 0.633 -1.464
F -1.218 -2.316 1.344
H 2.332 0.134 -0.112
H -0.308 2.089 -1.948
C 0.266 0.613 -0.382
SMILES: Cc1cocc1C(F)(F)F

16
C4H6F3NO2
C -1.285 -0.071 1.861
H 1.077 0.204 -2.753
H 2.820 0.578 -0.606
H -2.003 0.833 0.096
C -1.539 -0.111 0.378
H -2.246 -0.911 0.180
F -0.529 0.986 2.219
H 0.853 0.929 0.558
F -0.660 -1.165 2.296
C 1.963 0.100 -1.068
N 0.836 0.238 -0.170
O 1.754 0.721 -2.305
C -0.329 -0.356 -0.509
O -0.436 -1.044 -1.512
H 2.158 -0.964 -1.197
F -2.434 0.033 2.532
SMILES: O=C(CC(F)(F)F)NCO